Vibrations of OCCNC(=S)N[C@H]1CO1, C5H10N2O2S, calculated (isolated molecules, harmonic)

Frequencies (harmonic, cm-1): 40, 50, 68, 103, 130, 174, 228, 252, 315, 334, 400, 460, 512, 552, 579, 625, 660, 771, 808, 893, 904, 940, 981, 1088, 1101, 1105, 1142, 1157, 1174, 1193, 1219, 1267, 1274, 1304, 1337, 1375, 1415, 1427, 1450, 1471, 1523, 1526, 1535, 1580, 3023, 3069, 3086, 3121, 3140, 3143, 3220, 3579, 3636, 3868
Zero-point energy: 426.6 kJ/mol
Entropy at 298.15 K (vibrations below 60 cm^-1 counted as 60): 442.0 J/(mol K)
Rotational constants (GHz): 1.387, 0.784, 0.545